# Vibrations, computed (gas phase, harmonic)

## COC(=O)[C@@H]1CC[C@@H]1[S@](C)=O, C7H12O3S

Harmonic vibrations (cm^-1): 60, 87, 91, 113, 160, 177, 200, 217, 221, 253, 302, 342, 376, 449, 508, 565, 632, 699, 735, 769, 843, 877, 929, 947, 954, 960, 989, 1008, 1058, 1086, 1106, 1113, 1186, 1196, 1217, 1231, 1238, 1252, 1265, 1276, 1292, 1331, 1384, 1454, 1475, 1476, 1480, 1496, 1499, 1508, 1801, 3043, 3066, 3070, 3075, 3083, 3105, 3137, 3149, 3155, 3156, 3158, 3180
Zero-point energy: 5.099 eV
Entropy at 298.15 K (vibrations below 60 cm^-1 counted as 60): 452.0 J/(mol K)
Rotational constants (GHz): 1.355, 0.917, 0.646

## COC(=O)[C@@H]1CC[C@H]1[S@](C)=O, C7H12O3S

Harmonic vibrations (cm^-1): 25, 53, 79, 124, 144, 152, 162, 202, 218, 272, 295, 323, 374, 423, 513, 522, 666, 703, 740, 776, 821, 891, 938, 949, 954, 966, 997, 1037, 1069, 1098, 1104, 1114, 1185, 1187, 1217, 1220, 1246, 1256, 1265, 1280, 1306, 1335, 1400, 1444, 1474, 1481, 1485, 1497, 1506, 1508, 1782, 3048, 3067, 3073, 3077, 3080, 3098, 3139, 3149, 3150, 3153, 3161, 3182
Zero-point energy: 5.093 eV
Entropy at 298.15 K (vibrations below 60 cm^-1 counted as 60): 461.9 J/(mol K)
Rotational constants (GHz): 1.613, 0.630, 0.526

## COC(=O)[C@@H]1CC[C@@H]1[SiH3], C6H12O2Si

Harmonic vibrations (cm^-1): 50, 87, 98, 154, 176, 207, 216, 226, 316, 339, 428, 519, 626, 644, 667, 740, 783, 851, 889, 930, 943, 954, 964, 966, 973, 1009, 1037, 1083, 1104, 1185, 1188, 1212, 1222, 1231, 1251, 1263, 1281, 1292, 1392, 1478, 1479, 1496, 1502, 1507, 1791, 2240, 2243, 2254, 3054, 3064, 3066, 3076, 3102, 3126, 3146, 3147, 3180
Zero-point energy: 4.615 eV
Entropy at 298.15 K (vibrations below 60 cm^-1 counted as 60): 419.9 J/(mol K)
Rotational constants (GHz): 1.765, 1.252, 0.857

## COC(=O)[C@@H]1CC[C@H]1c1ccc(OC)cc1, C13H16O3

Harmonic vibrations (cm^-1): 21, 28, 50, 71, 106, 118, 141, 158, 193, 209, 243, 270, 283, 333, 336, 383, 420, 431, 478, 510, 550, 602, 644, 685, 734, 742, 787, 823, 829, 838, 847, 913, 944, 949, 958, 982, 1002, 1018, 1032, 1061, 1084, 1101, 1122, 1135, 1183, 1186, 1196, 1199, 1213, 1221, 1229, 1241, 1248, 1257, 1272, 1279, 1288, 1334, 1340, 1364, 1410, 1446, 1479, 1480, 1490, 1496, 1506, 1508, 1510, 1518, 1558, 1626, 1666, 1788, 3019, 3040, 3063, 3064, 3080, 3086, 3103, 3124, 3145, 3147, 3156, 3172, 3176, 3177, 3203, 3217
Zero-point energy: 7.294 eV
Entropy at 298.15 K (vibrations below 60 cm^-1 counted as 60): 523.7 J/(mol K)
Rotational constants (GHz): 1.029, 0.263, 0.217

## COC(=O)[C@@H]1CC[C@H]1c1ccccc1, C12H14O2

Harmonic vibrations (cm^-1): 23, 29, 60, 119, 120, 154, 164, 222, 226, 299, 342, 371, 409, 445, 451, 550, 626, 639, 704, 712, 744, 763, 814, 838, 862, 910, 931, 945, 958, 991, 1001, 1006, 1016, 1019, 1051, 1062, 1092, 1114, 1126, 1173, 1186, 1198, 1203, 1221, 1229, 1239, 1248, 1257, 1272, 1280, 1320, 1361, 1363, 1411, 1479, 1481, 1490, 1496, 1508, 1510, 1536, 1629, 1655, 1789, 3044, 3065, 3066, 3081, 3105, 3126, 3147, 3148, 3171, 3175, 3179, 3186, 3194, 3206
Zero-point energy: 6.406 eV
Entropy at 298.15 K (vibrations below 60 cm^-1 counted as 60): 473.5 J/(mol K)
Rotational constants (GHz): 1.137, 0.454, 0.345

## CO[C@@H]1CC[C@@H]1B(O)O, C5H11BO3

Harmonic vibrations (cm^-1): 50, 96, 114, 167, 193, 219, 294, 333, 426, 459, 542, 568, 640, 691, 753, 775, 782, 916, 935, 964, 1014, 1028, 1046, 1066, 1104, 1141, 1164, 1188, 1191, 1230, 1236, 1261, 1265, 1281, 1308, 1383, 1422, 1436, 1482, 1491, 1500, 1514, 1518, 3006, 3011, 3059, 3066, 3072, 3077, 3122, 3138, 3146, 3707, 3854
Zero-point energy: 4.615 eV
Entropy at 298.15 K (vibrations below 60 cm^-1 counted as 60): 399.5 J/(mol K)
Rotational constants (GHz): 2.511, 1.253, 0.932